**Computed bonds broken and formed (gas phase, 298.15 K, bond dissociation enthalpies in kcal/mol, from a machine-learned potential, ±0.5 kcal/mol)**

CC(C)CS(N)(=O)=O + C -> CNS(=O)(=O)CC(C)C + [H][H]; broken N-H in CC(C)CS(N)(=O)=O 105.9, C-H in C 104.7; formed N-C in CNS(=O)(=O)CC(C)C 87.1, H-H in [H][H] 104.1; ΔH 210.6 - 191.2 = 19.4 kcal/mol

COC(=O)CC(=O)Br + F -> CF + O=C(O)CC(=O)Br; broken C-O in COC(=O)CC(=O)Br 90.3, F-H in F 136.3; formed C-F in CF 110.3, O-H in O=C(O)CC(=O)Br 111.4; ΔH 226.6 - 221.7 = 4.9 kcal/mol

O=[N+]([O-])c1nc(F)co1 + Cl -> O=[N+]([O-])c1nc(Cl)co1 + F; broken C-F in O=[N+]([O-])c1nc(F)co1 129.0, Cl-H in Cl 103.0; formed C-Cl in O=[N+]([O-])c1nc(Cl)co1 99.8, F-H in F 136.3; ΔH 232.0 - 236.1 = -4.1 kcal/mol